**Conformers, calculated (gas phase, atoms numbered as in the SMILES, hydrogens last, from a machine-learned potential, ±0.4 kJ/mol)**

**N[C@@H](CSc1cnncn1)c1coc(C(=O)N[C@@H]2CCCO2)n1**

| conformer | shape | energy above the lowest (kJ/mol) |
| --- | --- | --- |
| 1 | H24-N1-C2-C3 -73°; N1-C2-C3-S4 -170°; C2-C3-S4-C5 -96°; C3-S4-C5-C6 174°; N1-C2-C11-C12 136° | 0.0 |
| 2 | H24-N1-C2-C3 -70°; N1-C2-C3-S4 55°; C2-C3-S4-C5 88°; C3-S4-C5-C6 -165°; N1-C2-C11-C12 136° | 1.2 |
| 3 | H24-N1-C2-C3 73°; N1-C2-C3-S4 -63°; C2-C3-S4-C5 -82°; C3-S4-C5-C6 179°; N1-C2-C11-C12 -130° | 3.3 |
| 4 | H24-N1-C2-C3 52°; N1-C2-C3-S4 -59°; C2-C3-S4-C5 -79°; C3-S4-C5-C6 179°; N1-C2-C11-C12 122° | 5.6 |
| 5 | H24-N1-C2-C3 -66°; N1-C2-C3-S4 -58°; C2-C3-S4-C5 -79°; C3-S4-C5-C6 180°; N1-C2-C11-C12 120° | 15.2 |

**N[C@@H](CSc1cnncn1)c1coc(C(=O)N[C@H]2CCCO2)n1**

| conformer | shape | energy above the lowest (kJ/mol) |
| --- | --- | --- |
| 1 | H24-N1-C2-C3 50°; N1-C2-C3-S4 -171°; C2-C3-S4-C5 -95°; C3-S4-C5-C6 172°; N1-C2-C11-C12 135° | 0.0 |
| 2 | H24-N1-C2-C3 47°; N1-C2-C3-S4 -170°; C2-C3-S4-C5 -94°; C3-S4-C5-C6 174°; N1-C2-C11-C12 137° | 7.6 |
| 3 | H24-N1-C2-C3 -173°; N1-C2-C3-S4 -174°; C2-C3-S4-C5 80°; C3-S4-C5-C6 179°; N1-C2-C11-C12 112° | 8.4 |
| 4 | H24-N1-C2-C3 -63°; N1-C2-C3-S4 65°; C2-C3-S4-C5 -152°; C3-S4-C5-C6 177°; N1-C2-C11-C12 -130° | 12.2 |
| 5 | H24-N1-C2-C3 58°; N1-C2-C3-S4 -60°; C2-C3-S4-C5 -80°; C3-S4-C5-C6 178°; N1-C2-C11-C12 -112° | 14.9 |

**CCO[C@@H](O)[C@@H](CN)[C@]1([N+](=O)[O-])C[C@@]1(Cl)/N=N/c1ccccc1**

| conformer | shape | energy above the lowest (kJ/mol) |
| --- | --- | --- |
| 1 | C1-C2-O3-C4 180°; C2-O3-C4-O5 76°; O3-C4-O5-H30 70°; O3-C4-C6-C7 -49°; C4-C6-C7-N8 -62°; hydrogen bond O5-H···N8 1.99 Å | 0.0 |
| 2 | C1-C2-O3-C4 -78°; C2-O3-C4-O5 83°; O3-C4-O5-H30 72°; O3-C4-C6-C7 -41°; C4-C6-C7-N8 -46°; hydrogen bond O5-H···N8 2.04 Å | 7.0 |
| 3 | C1-C2-O3-C4 -178°; C2-O3-C4-O5 68°; O3-C4-O5-H30 58°; O3-C4-C6-C7 -174°; C4-C6-C7-N8 78°; hydrogen bond O5-H···O11 1.86 Å | 23.3 |
| 4 | C1-C2-O3-C4 179°; C2-O3-C4-O5 68°; O3-C4-O5-H30 64°; O3-C4-C6-C7 75°; C4-C6-C7-N8 -172° | 25.3 |
| 5 | C1-C2-O3-C4 80°; C2-O3-C4-O5 60°; O3-C4-O5-H30 81°; O3-C4-C6-C7 -57°; C4-C6-C7-N8 -68°; hydrogen bond O5-H···N8 1.91 Å | 28.3 |

**COCC(=O)/C=C\[C@@H](O)OC**

| conformer | shape | energy above the lowest (kJ/mol) |
| --- | --- | --- |
| 1 | C1-O2-C3-C4 73°; O2-C3-C4-O5 -152°; C3-C4-C6-C7 -145°; C6-C7-C8-O9 -66°; C7-C8-O9-H20 54°; hydrogen bond O9-H···O5 1.85 Å | 0.0 |
| 2 | C1-O2-C3-C4 180°; O2-C3-C4-O5 174°; C3-C4-C6-C7 165°; C6-C7-C8-O9 74°; C7-C8-O9-H20 -76°; hydrogen bond O9-H···O5 2.02 Å | 1.9 |
| 3 | C1-O2-C3-C4 178°; O2-C3-C4-O5 168°; C3-C4-C6-C7 -150°; C6-C7-C8-O9 -62°; C7-C8-O9-H20 56°; hydrogen bond O9-H···O5 1.81 Å | 3.8 |
| 4 | C1-O2-C3-C4 75°; O2-C3-C4-O5 -2°; C3-C4-C6-C7 -157°; C6-C7-C8-O9 -56°; C7-C8-O9-H20 56°; hydrogen bond O9-H···O5 1.79 Å | 6.4 |

**FC/C=C(/OC(F)(F)F)C1CC1**

| conformer | shape | energy above the lowest (kJ/mol) |
| --- | --- | --- |
| 1 | F1-C2-C3-C4 -100°; C3-C4-O5-C6 60°; C4-O5-C6-F7 47°; C3-C4-C10-C11 147° | 0.0 |
| 2 | F1-C2-C3-C4 105°; C3-C4-O5-C6 -130°; C4-O5-C6-F7 162°; C3-C4-C10-C11 -45° | 3.2 |
| 3 | F1-C2-C3-C4 -10°; C3-C4-O5-C6 66°; C4-O5-C6-F7 -76°; C3-C4-C10-C11 143° | 6.0 |
| 4 | F1-C2-C3-C4 -139°; C3-C4-O5-C6 123°; C4-O5-C6-F7 -164°; C3-C4-C10-C11 -103° | 9.0 |

**FC/C=C(\OC(F)(F)F)C1CC1**

| conformer | shape | energy above the lowest (kJ/mol) |
| --- | --- | --- |
| 1 | F1-C2-C3-C4 133°; C3-C4-O5-C6 -131°; C4-O5-C6-F7 -74°; C3-C4-C10-C11 90° | 0.0 |
| 2 | F1-C2-C3-C4 136°; C3-C4-O5-C6 95°; C4-O5-C6-F7 63°; C3-C4-C10-C11 -13° | 1.7 |
| 3 | F1-C2-C3-C4 -136°; C3-C4-O5-C6 -80°; C4-O5-C6-F7 -170°; C3-C4-C10-C11 -132° | 2.3 |
| 4 | F1-C2-C3-C4 126°; C3-C4-O5-C6 133°; C4-O5-C6-F7 77°; C3-C4-C10-C11 101° | 2.5 |
| 5 | F1-C2-C3-C4 -176°; C3-C4-O5-C6 -141°; C4-O5-C6-F7 -76°; C3-C4-C10-C11 -29° | 5.2 |